## Electron affinities of radicals (calculated, isolated molecules, 298.15 K, ±0.5 kcal/mol)

radical: anion | electron affinity (kcal/mol)
COCCC([O])(CCl)OC: COCCC([O-])(CCl)OC | 66.2